## Computed isomers of C12H14O3 (isolated molecules, 298.15 K, machine-learned potential, ±0.011 eV)

isomer	enthalpy above the lowest of these (eV)
O=C(/C=C(\O)CCO)Cc1ccccc1	0.000
O=C(/C=C(/O)CCO)Cc1ccccc1	0.352